**Computed bonds broken and formed (gas phase, 298.15 K, bond dissociation enthalpies in kJ/mol, ±2 kJ/mol)**

CN(C)C=CCC=O + F (hydrogen fluoride) → O=CF + CC=CN(C)C
Broken: C-C in CN(C)C=CCC=O 282, F-H in F (hydrogen fluoride) 570
Formed: C-F in O=CF 504, C-H in CC=CN(C)C 355
ΔH = 852 - 859 = -7 kJ/mol

COC=CC(N)C=O + OO (hydrogen peroxide) → NO (hydroxylamine) + COC=CC(O)C=O
Broken: N-C in COC=CC(N)C=O 271, O-O in OO (hydrogen peroxide) 210
Formed: N-O in NO (hydroxylamine) 266, C-O in COC=CC(O)C=O 314
ΔH = 481 - 580 = -99 kJ/mol

COC=CCC=O + S (hydrogen sulfide) → COC=CS + CC=O (acetaldehyde)
Broken: C-C in COC=CCC=O 395, S-H in S (hydrogen sulfide) 380
Formed: C-S in COC=CS 362, C-H in CC=O (acetaldehyde) 399
ΔH = 775 - 761 = 14 kJ/mol

CP(C)C(C=O)C=CN + OO (hydrogen peroxide) → O=CO (formic acid) + CP(C)C(O)C=CN
Broken: C-C in CP(C)C(C=O)C=CN 274, O-O in OO (hydrogen peroxide) 210
Formed: C-O in O=CO (formic acid) 457, C-O in CP(C)C(O)C=CN 313
ΔH = 484 - 770 = -286 kJ/mol

CP(C)C=CCC=O + N (ammonia) → CP(C)N + C=CCC=O
Broken: P-C in CP(C)C=CCC=O 353, N-H in N (ammonia) 449
Formed: P-N in CP(C)N 343, C-H in C=CCC=O 464
ΔH = 802 - 807 = -5 kJ/mol

CS(=O)C=CCC=O + OO (hydrogen peroxide) → O=CCO + CS(=O)C=CO
Broken: C-C in CS(=O)C=CCC=O 388, O-O in OO (hydrogen peroxide) 210
Formed: C-O in O=CCO 369, C-O in CS(=O)C=CO 480
ΔH = 598 - 849 = -251 kJ/mol